Conformers (calculated, gas phase, atoms numbered as in the SMILES, hydrogens last, ±0.4 kJ/mol)

**COC[C@@H]1C(=O)N[C@@H]1c1ccc(F)cc1**

conformer: shape | energy above the lowest (kJ/mol)
- 1: C1-O2-C3-C4 -171°; O2-C3-C4-C5 178°; N7-C8-C9-C10 -13° | 0.00
- 2: C1-O2-C3-C4 173°; O2-C3-C4-C5 37°; N7-C8-C9-C10 -15° | 5.53
- 3: C1-O2-C3-C4 -100°; O2-C3-C4-C5 34°; N7-C8-C9-C10 -22° | 10.31

**COC[C@@H]1C(=O)N[C@H]1c1ccc(F)cc1**

- 1: C1-O2-C3-C4 -172°; O2-C3-C4-C5 54°; N7-C8-C9-C10 29° | 0.00
- 2: C1-O2-C3-C4 180°; O2-C3-C4-C5 167°; N7-C8-C9-C10 -2° | 1.33
- 3: C1-O2-C3-C4 179°; O2-C3-C4-C5 169°; N7-C8-C9-C10 -151° | 1.38
- 4: C1-O2-C3-C4 -110°; O2-C3-C4-C5 51°; N7-C8-C9-C10 -156° | 3.30

**C#Cc1cc(NC(C)=O)nc(B(O)O)c1C(N)=O**

- 1: C4-C5-N6-C7 1°; C5-N6-C7-C8 179°; N10-C11-B12-O13 16°; C11-B12-O13-H25 -4°; C11-B12-O14-H26 3°; hydrogen bond O13-H···N10 2.12 Å; hydrogen bond O14-H···O18 1.74 Å | 0.00
- 2: C4-C5-N6-C7 -1°; C5-N6-C7-C8 -177°; N10-C11-B12-O13 -6°; C11-B12-O13-H25 1°; C11-B12-O14-H26 178°; hydrogen bond O13-H···N10 2.19 Å | 12.79
- 3: C4-C5-N6-C7 179°; C5-N6-C7-C8 -2°; N10-C11-B12-O13 -164°; C11-B12-O13-H25 3°; C11-B12-O14-H26 -4°; hydrogen bond O13-H···O18 1.75 Å; hydrogen bond O14-H···N10 2.10 Å | 18.50
- 4: C4-C5-N6-C7 174°; C5-N6-C7-C8 1°; N10-C11-B12-O13 -77°; C11-B12-O13-H25 -19°; C11-B12-O14-H26 -174° | 23.41
- 5: C4-C5-N6-C7 178°; C5-N6-C7-C8 176°; N10-C11-B12-O13 179°; C11-B12-O13-H25 178°; C11-B12-O14-H26 0°; hydrogen bond O14-H···N10 2.10 Å | 36.33